Computed geometry of C[C@@H]1CC[C@H](OCO[C@@](c2cnsc2)([N+](=O)[O-])P(C)C)NC1, C13H22N3O4PS (gas phase, Å, at the energy minimum):

Rotational constants (GHz): 0.404, 0.151, 0.134

44
C13H22N3O4PS
C 1.5885 4.3591 -0.2196
C 0.3681 3.6634 -0.8000
C -0.8662 3.8800 0.0704
C -2.0684 3.1175 -0.4771
C -1.7340 1.6526 -0.6773
O -1.6161 1.1019 0.6688
C -1.5719 -0.2603 0.7325
O -0.2060 -0.6877 0.5003
C 0.0040 -2.0452 0.3828
C -0.5814 -2.8499 1.5115
C -0.3235 -2.4548 2.8567
N -0.8614 -3.1934 3.8038
S -1.7061 -4.4195 3.1068
C -1.3647 -3.9766 1.5052
N -0.5331 -2.5168 -0.9803
O -0.5994 -3.7217 -1.1756
O -0.7808 -1.6654 -1.8179
P 1.8922 -2.1996 0.3960
C 2.1369 -3.9743 0.0305
C 2.2810 -1.4565 -1.2325
N -0.5707 1.5113 -1.4898
C 0.6160 2.1699 -0.9542
H 1.4186 5.4317 -0.1261
H 2.4674 4.2103 -0.8480
H 1.8152 3.9690 0.7741
H 0.1616 4.0657 -1.7969
H -0.6494 3.5337 1.0844
H -1.0972 4.9449 0.1356
H -2.3562 3.5227 -1.4481
H -2.9222 3.2003 0.1938
H -2.5536 1.1170 -1.1633
H -2.2138 -0.7317 -0.0205
H -1.8642 -0.5651 1.7360
H 0.2731 -1.5959 3.1316
H -1.7218 -4.5400 0.6613
H 1.6736 -4.2927 -0.9015
H 3.2137 -4.1366 -0.0276
H 1.7506 -4.5765 0.8516
H 1.8104 -1.9760 -2.0676
H 1.9742 -0.4121 -1.2311
H 3.3628 -1.4932 -1.3602
H -0.3946 0.5355 -1.6843
H 1.4371 2.0014 -1.6529
H 0.9118 1.7538 0.0190